Geometry and vibrations (computed, isolated molecules, Å, at the energy minimum):

**C#CO[C@@H]1C[C@H](CO)NCCC[C@@H]1S, C10H17NO2S**

Harmonic vibrations (cm^-1): 45, 62, 78, 115, 135, 164, 182, 198, 238, 238, 251, 256, 265, 317, 330, 350, 381, 410, 479, 492, 518, 524, 542, 591, 613, 624, 702, 771, 802, 834, 858, 883, 921, 928, 955, 984, 1030, 1049, 1051, 1084, 1104, 1123, 1127, 1152, 1159, 1178, 1216, 1228, 1244, 1256, 1275, 1294, 1308, 1319, 1340, 1358, 1381, 1386, 1397, 1403, 1406, 1422, 1447, 1481, 1485, 1499, 1514, 1518, 1524, 2220, 2709, 3000, 3008, 3024, 3026, 3042, 3049, 3053, 3064, 3069, 3075, 3096, 3097, 3102, 3477, 3557, 3864
Zero-point energy: 689.8 kJ/mol
Entropy at 298.15 K (vibrations below 60 cm^-1 counted as 60): 510.0 J/(mol K)
Rotational constants (GHz): 0.739, 0.447, 0.318

31
C10H17NO2S
H 2.943 1.448 0.119
H -0.272 1.416 2.909
O -3.104 -0.826 2.035
H 1.567 2.484 1.797
H -4.003 -0.531 2.187
H 1.360 1.710 -0.561
N -0.362 -0.326 1.762
H -3.246 -0.682 -0.034
H 3.418 -0.335 -1.976
C 1.403 1.423 1.591
C 1.843 -0.372 -0.191
H -0.849 -1.418 -5.165
H -0.831 -0.644 2.599
C -0.315 -1.040 -4.331
C -0.061 1.105 1.885
H -0.649 0.883 -0.700
C 1.906 1.121 0.180
H -1.381 -0.498 -1.482
H -2.721 0.797 0.795
C 0.689 -0.726 -1.116
C 0.316 -0.603 -3.403
S 3.407 -1.038 -0.838
H -1.192 -1.819 0.615
C -1.198 -0.725 0.632
C -0.676 -0.208 -0.700
H 2.016 0.863 2.302
O 1.002 -0.121 -2.411
H 0.665 -1.807 -1.264
H -0.709 1.716 1.247
H 1.686 -0.951 0.718
C -2.651 -0.295 0.798

**C#CO[C@@H]1C[C@H](CO)NCCC[C@H]1S, C10H17NO2S**

Harmonic vibrations (cm^-1): 46, 57, 86, 106, 136, 174, 184, 200, 223, 232, 241, 277, 305, 340, 344, 370, 378, 422, 449, 462, 508, 535, 567, 584, 605, 647, 748, 757, 800, 817, 858, 863, 908, 913, 969, 1006, 1025, 1044, 1067, 1090, 1101, 1103, 1118, 1139, 1165, 1182, 1201, 1232, 1240, 1265, 1285, 1307, 1324, 1336, 1366, 1372, 1387, 1394, 1401, 1405, 1418, 1420, 1427, 1473, 1487, 1495, 1504, 1507, 1524, 2216, 2712, 2889, 3012, 3036, 3036, 3043, 3049, 3059, 3068, 3084, 3092, 3103, 3109, 3125, 3478, 3549, 3843
Zero-point energy: 690.4 kJ/mol
Entropy at 298.15 K (vibrations below 60 cm^-1 counted as 60): 507.8 J/(mol K)
Rotational constants (GHz): 0.788, 0.448, 0.317

31
C10H17NO2S
H 0.998 -3.239 1.923
H -1.932 -0.975 -0.463
O 1.925 -1.918 -0.053
C 0.724 -1.086 0.098
H -0.595 0.152 3.075
C -2.207 -0.018 -0.009
C -0.595 0.104 1.985
C 4.056 -0.898 0.781
C 0.063 1.879 -2.301
H 0.919 1.627 -2.931
S -0.092 -2.558 2.292
H 1.713 0.070 -1.376
H -0.242 1.070 1.627
H -1.181 1.719 -3.789
H -2.621 0.716 1.956
H 1.231 1.025 0.018
H -0.024 -1.706 -0.389
O -1.025 2.350 -3.084
H -0.598 -0.146 -2.121
N -1.449 1.077 -0.616
H -3.267 0.119 -0.224
H 1.372 -0.682 2.066
H 0.342 2.708 -1.652
C -0.321 0.683 -1.443
C -2.029 -0.084 1.507
H 4.973 -0.495 1.127
H -2.057 1.641 -1.193
C 0.430 -0.959 1.589
C 3.024 -1.376 0.384
C 0.907 0.229 -0.655
H -2.441 -1.027 1.874

**Cc1ccc2ccc(C(C)C)nc2c1, C13H15N**

Harmonic vibrations (cm^-1): 24, 75, 95, 120, 144, 194, 232, 254, 270, 272, 310, 361, 407, 431, 454, 466, 482, 541, 598, 636, 678, 704, 768, 789, 795, 817, 856, 904, 905, 934, 962, 968, 976, 978, 989, 1028, 1066, 1112, 1138, 1143, 1161, 1168, 1203, 1225, 1234, 1276, 1319, 1349, 1365, 1396, 1398, 1412, 1414, 1420, 1458, 1483, 1492, 1493, 1498, 1505, 1507, 1521, 1551, 1606, 1646, 1677, 3035, 3036, 3038, 3040, 3102, 3110, 3113, 3122, 3126, 3131, 3168, 3174, 3186, 3188, 3196
Zero-point energy: 648.5 kJ/mol
Entropy at 298.15 K (vibrations below 60 cm^-1 counted as 60): 466.3 J/(mol K)
Rotational constants (GHz): 1.463, 0.415, 0.348

29
C13H15N
C 1.240 -1.889 -1.937
C 1.877 -0.899 -2.909
C -0.254 3.364 2.902
H 2.362 -0.098 -2.352
N 0.605 -0.191 -0.346
H 0.735 -2.670 -2.510
C 0.141 1.533 1.233
H 1.859 -3.264 -0.370
H -0.425 3.155 3.958
C -1.668 0.071 0.490
H 2.624 -1.399 -3.525
H 1.131 -0.454 -3.566
C 0.198 -1.201 -1.086
C -2.549 0.790 1.334
H 1.189 1.798 1.174
C -2.087 1.833 2.090
C -1.147 -1.650 -1.096
H -2.767 2.376 2.734
H -0.796 4.277 2.659
H -3.107 -1.338 -0.296
H 0.808 3.549 2.760
H 3.046 -3.047 -1.661
C -0.721 2.220 2.050
H 2.800 -1.773 -0.456
H -1.424 -2.487 -1.722
C -0.305 0.449 0.438
C 2.301 -2.537 -1.051
C -2.074 -1.017 -0.312
H -3.592 0.502 1.371